Calculated positions (Å), relaxed molecules. Atoms in no particular order

atom x y z
H1 4.063 0.427 0.407
C2 -0.272 -0.085 -1.248
C3 0.430 1.475 0.653
C4 0.757 0.540 -0.323
N5 2.710 1.605 1.410
C6 -2.602 -1.708 0.804
H7 -3.259 -1.964 -0.017
C8 2.095 0.161 -0.409
C9 1.428 1.968 1.485
C10 -1.307 -1.464 0.599
H11 0.210 -0.213 -2.220
H12 -3.031 -1.668 1.794
H13 -1.333 -1.928 -1.481
H14 -0.587 1.822 0.773
H15 2.417 -0.555 -1.155
H16 -2.066 0.665 -0.628
H17 -1.287 1.640 -1.685
C18 -0.654 -1.490 -0.749
H19 1.186 2.693 2.252
C20 3.020 0.712 0.466
H21 -0.676 -1.209 1.443
N22 -1.490 0.675 -1.462
H23 0.250 -2.101 -0.710

SMILES: C=CC[C@@H](N)c1ccncc1

atom x y z
H1 1.303 -1.498 0.587
H2 -2.225 2.402 2.959
H3 0.825 0.951 0.826
C4 -1.003 0.627 3.227
C5 -1.719 1.616 2.416
O6 -1.963 0.554 -1.008
C7 1.355 -1.341 -0.483
H8 1.534 -0.765 -4.296
H9 2.227 -3.256 -0.882
C10 1.937 -2.127 -2.686
C11 -1.803 1.559 1.078
H12 -2.376 2.323 0.565
C13 1.872 -2.329 -1.309
O14 -0.264 -0.243 2.816
C15 1.484 -0.931 -3.229
H16 -1.206 -0.441 0.648
H17 0.311 1.885 -0.589
C18 0.284 0.901 -0.118
H19 -1.546 -0.045 -1.635
C20 0.968 0.060 -2.397
N21 -1.433 0.843 5.820
C22 0.900 -0.132 -1.018
C23 -1.242 0.741 4.683
C24 -1.183 0.544 0.177
H25 0.624 0.995 -2.821
H26 2.340 -2.896 -3.329

SMILES: N#CC(=O)/C=C\[C@@H](O)Cc1ccccc1